Calculated geometry and vibrations (gas phase, Å, at the energy minimum)

**CNCC(=O)c1cccc(N(CC(=O)n2cnnc2)C(C)=O)c1, C15H17N5O3**

40
CNCC(=O)c1cccc(N(CC(=O)n2cnnc2)C(C)=O)c1
H 0.64 2.31 0.80
C 2.30 1.01 1.15
H 3.56 -1.64 -0.04
H -2.75 2.43 -0.33
N 0.57 -2.17 1.41
C -0.66 -2.74 1.16
H 1.70 -0.26 -4.28
C 1.41 -0.02 -0.91
H 3.22 -1.20 1.65
C 2.78 -1.33 0.66
H -0.43 0.25 0.16
C -2.24 0.33 -1.89
C -2.90 0.42 -0.53
C 0.03 0.13 -0.81
C 0.31 -1.19 2.34
H -3.98 0.39 -0.70
H 2.14 3.11 1.30
H 1.93 2.51 -0.37
C 1.23 -0.15 -3.31
H -2.61 0.83 2.12
H 1.07 -0.56 2.77
O 1.86 -3.46 0.06
H -0.79 -3.54 0.46
O -2.90 0.37 -2.91
O 2.83 0.89 2.24
H -2.63 -0.46 0.06
C -0.75 0.16 -1.97
C 1.75 -2.43 0.67
H -4.10 1.59 1.55
N -1.58 -2.16 1.87
H -0.77 0.04 -4.10
H -2.71 2.59 2.01
H 3.09 -0.28 -2.22
C -3.01 1.66 1.53
N -0.96 -1.18 2.64
C 2.02 -0.16 -2.16
N -2.45 1.61 0.19
N 2.20 -0.05 0.28
C 1.72 2.32 0.68
C -0.14 0.02 -3.21

Frequencies (harmonic, cm-1): 25, 34, 50, 56, 66, 69, 100, 104, 110, 115, 137, 147, 174, 189, 190, 208, 242, 262, 268, 315, 320, 356, 369, 406, 429, 445, 463, 510, 523, 567, 591, 614, 623, 636, 656, 678, 686, 709, 722, 760, 814, 829, 839, 867, 911, 928, 932, 946, 951, 971, 987, 992, 1008, 1011, 1020, 1034, 1064, 1066, 1082, 1106, 1112, 1133, 1140, 1156, 1179, 1184, 1216, 1242, 1260, 1280, 1304, 1310, 1328, 1338, 1342, 1365, 1381, 1388, 1406, 1427, 1464, 1466, 1478, 1481, 1490, 1493, 1506, 1512, 1519, 1526, 1531, 1542, 1631, 1649, 1726, 1744, 1804, 2989, 3006, 3051, 3061, 3066, 3087, 3124, 3127, 3131, 3172, 3187, 3201, 3208, 3214, 3247, 3286, 3513
Zero-point energy: 831.4 kJ/mol
Entropy at 298.15 K (vibrations below 60 cm^-1 counted as 60): 640.2 J/(mol K)
Rotational constants (GHz): 0.322, 0.248, 0.216

**CNCC(=O)c1ccccc1, C9H11NO**

22
CNCC(=O)c1ccccc1
H 1.25 -0.47 1.47
H -1.44 0.78 -3.87
N -0.16 -0.72 2.97
H 2.39 1.89 -2.31
C 0.30 -0.04 1.78
C -0.24 0.45 -0.71
H -0.72 -2.53 1.94
H 0.51 1.01 2.02
H 0.81 1.75 -4.20
O -1.82 -0.44 0.79
C -1.13 0.38 -1.79
H -1.11 -0.43 3.15
C 1.03 1.00 -0.91
C 1.41 1.47 -2.16
C 0.52 1.39 -3.23
H 1.73 1.07 -0.09
H 0.89 -2.50 2.69
C -0.14 -2.17 2.80
H -0.54 -2.64 3.70
H -2.11 -0.04 -1.61
C -0.75 0.84 -3.04
C -0.69 -0.05 0.62

Frequencies (harmonic, cm-1): 39, 61, 128, 150, 160, 208, 304, 321, 407, 419, 425, 475, 574, 624, 673, 702, 761, 770, 835, 865, 936, 968, 982, 1000, 1016, 1018, 1024, 1050, 1103, 1146, 1164, 1176, 1196, 1211, 1255, 1318, 1331, 1350, 1374, 1453, 1470, 1484, 1500, 1509, 1529, 1534, 1630, 1649, 1744, 3004, 3024, 3078, 3081, 3126, 3184, 3193, 3202, 3210, 3214, 3525
Zero-point energy: 483.7 kJ/mol
Entropy at 298.15 K (vibrations below 60 cm^-1 counted as 60): 418.8 J/(mol K)
Rotational constants (GHz): 2.943, 0.589, 0.519

**CNCC(=O)c1cnc(NCN[C@H]2[C@H](Cl)[C@@H]2Br)cn1, C11H15BrClN5O**

34
CNCC(=O)c1cnc(NCN[C@H]2[C@H](Cl)[C@@H]2Br)cn1
H -1.39 -5.39 -0.02
C -0.28 -0.13 -1.41
C -1.78 -3.30 -0.64
C -0.59 -2.32 -2.48
C 1.99 2.48 0.91
H 2.20 3.15 3.64
C -2.10 -4.59 0.05
C 2.01 4.21 3.48
C 1.62 0.29 -0.24
N 2.23 4.65 2.10
H -2.56 -4.79 -2.09
H -1.28 -2.72 -3.22
C -2.82 -4.21 -1.21
H -1.97 -0.70 -2.39
H 1.41 4.38 0.19
C 1.16 1.55 0.08
H 0.42 3.81 1.50
H 0.98 4.43 3.76
H 2.67 4.78 4.14
H -2.18 -2.41 -0.16
H 3.21 4.52 1.88
H 0.41 -2.29 -2.91
N 0.91 -0.57 -0.98
N -0.54 -3.22 -1.35
H -1.73 1.49 -1.41
H 0.21 -2.94 -0.73
Br -2.99 -4.56 1.73
N -1.01 -0.96 -2.20
C -0.76 1.15 -1.07
Cl -4.50 -3.73 -1.20
O 3.07 2.13 1.32
N -0.05 1.98 -0.33
H 2.58 -0.04 0.11
C 1.45 3.88 1.16

Frequencies (harmonic, cm-1): 11, 20, 26, 38, 61, 72, 80, 116, 122, 126, 134, 198, 199, 240, 248, 277, 297, 313, 320, 364, 395, 421, 429, 448, 452, 503, 525, 579, 607, 649, 651, 694, 758, 787, 800, 821, 834, 868, 904, 911, 950, 956, 979, 987, 1001, 1020, 1037, 1054, 1061, 1074, 1102, 1145, 1159, 1164, 1189, 1201, 1210, 1223, 1262, 1277, 1281, 1304, 1308, 1319, 1357, 1367, 1392, 1416, 1445, 1447, 1463, 1480, 1494, 1501, 1504, 1508, 1533, 1559, 1586, 1626, 1745, 2998, 3037, 3079, 3080, 3097, 3103, 3124, 3140, 3157, 3198, 3207, 3212, 3524, 3529, 3649
Zero-point energy: 700.5 kJ/mol
Entropy at 298.15 K (vibrations below 60 cm^-1 counted as 60): 614.3 J/(mol K)
Rotational constants (GHz): 0.456, 0.094, 0.086